Calculated bond dissociation enthalpy by substituent (isolated molecules, 298.15 K, ±3 kJ/mol)

{"substituent": "methylsulfinyl", "molecule": "CS(=O)COC(=O)OCc1ccc(C#N)cc1", "product": "CS(=O)COC(=O)O[CH]c1ccc(C#N)cc1 + [H]", "bond_dissociation_enthalpy_kj_per_mol": 361}
{"substituent": "fluoromethyl", "molecule": "N#Cc1ccc(COC(=O)OCCF)cc1", "product": "N#Cc1ccc([CH]OC(=O)OCCF)cc1 + [H]", "bond_dissociation_enthalpy_kj_per_mol": 358}
{"substituent": "methoxycarbonyl", "molecule": "COC(=O)COC(=O)OCc1ccc(C#N)cc1", "product": "COC(=O)COC(=O)O[CH]c1ccc(C#N)cc1 + [H]", "bond_dissociation_enthalpy_kj_per_mol": 359}
{"substituent": "isopropenyl", "molecule": "C=C(C)COC(=O)OCc1ccc(C#N)cc1", "product": "C=C(C)COC(=O)O[CH]c1ccc(C#N)cc1 + [H]", "bond_dissociation_enthalpy_kj_per_mol": 358}
{"substituent": "oxiranyl", "molecule": "N#Cc1ccc(COC(=O)OCC2CO2)cc1", "product": "N#Cc1ccc([CH]OC(=O)OCC2CO2)cc1 + [H]", "bond_dissociation_enthalpy_kj_per_mol": 358}
{"substituent": "H", "molecule": "COC(=O)OCc1ccc(C#N)cc1", "product": "COC(=O)O[CH]c1ccc(C#N)cc1 + [H]", "bond_dissociation_enthalpy_kj_per_mol": 357}

{"substituent": "H", "molecule": "c1ccc(-c2ccc3cccnc3c2)cc1", "product": "[c]1cc(-c2ccccc2)cc2ncccc12 + [H]", "bond_dissociation_enthalpy_kj_per_mol": 472}
{"substituent": "formyl", "molecule": "O=Cc1ccc2ccc(-c3ccccc3)cc2n1", "product": "O=Cc1ccc2[c]cc(-c3ccccc3)cc2n1 + [H]", "bond_dissociation_enthalpy_kj_per_mol": 473}
{"substituent": "aminomethyl", "molecule": "NCc1ccc2ccc(-c3ccccc3)cc2n1", "product": "NCc1ccc2[c]cc(-c3ccccc3)cc2n1 + [H]", "bond_dissociation_enthalpy_kj_per_mol": 472}
{"substituent": "chloro", "molecule": "Clc1ccc2ccc(-c3ccccc3)cc2n1", "product": "Clc1ccc2[c]cc(-c3ccccc3)cc2n1 + [H]", "bond_dissociation_enthalpy_kj_per_mol": 473}
{"substituent": "bromo", "molecule": "Brc1ccc2ccc(-c3ccccc3)cc2n1", "product": "Brc1ccc2[c]cc(-c3ccccc3)cc2n1 + [H]", "bond_dissociation_enthalpy_kj_per_mol": 473}
{"substituent": "mercapto", "molecule": "Sc1ccc2ccc(-c3ccccc3)cc2n1", "product": "Sc1ccc2[c]cc(-c3ccccc3)cc2n1 + [H]", "bond_dissociation_enthalpy_kj_per_mol": 472}
{"substituent": "methoxy", "molecule": "COc1ccc2ccc(-c3ccccc3)cc2n1", "product": "COc1ccc2[c]cc(-c3ccccc3)cc2n1 + [H]", "bond_dissociation_enthalpy_kj_per_mol": 472}
{"substituent": "methylthio", "molecule": "CSc1ccc2ccc(-c3ccccc3)cc2n1", "product": "CSc1ccc2[c]cc(-c3ccccc3)cc2n1 + [H]", "bond_dissociation_enthalpy_kj_per_mol": 472}
{"substituent": "ethyl", "molecule": "CCc1ccc2ccc(-c3ccccc3)cc2n1", "product": "CCc1ccc2[c]cc(-c3ccccc3)cc2n1 + [H]", "bond_dissociation_enthalpy_kj_per_mol": 471}
{"substituent": "hydroxy", "molecule": "Oc1ccc2ccc(-c3ccccc3)cc2n1", "product": "Oc1ccc2[c]cc(-c3ccccc3)cc2n1 + [H]", "bond_dissociation_enthalpy_kj_per_mol": 472}
{"substituent": "cyano", "molecule": "N#Cc1ccc2ccc(-c3ccccc3)cc2n1", "product": "N#Cc1ccc2[c]cc(-c3ccccc3)cc2n1 + [H]", "bond_dissociation_enthalpy_kj_per_mol": 474}
{"substituent": "fluoro", "molecule": "Fc1ccc2ccc(-c3ccccc3)cc2n1", "product": "Fc1ccc2[c]cc(-c3ccccc3)cc2n1 + [H]", "bond_dissociation_enthalpy_kj_per_mol": 473}